## Bond lengths and angles (computed, gas phase, atoms numbered as in the SMILES, hydrogens last)

### CC(=O)Nc1ccnc(N)n1

bond,length (Å)
C1-C2,1.508
C2=O3,1.212
C2-N4,1.377
N4-C5,1.390
C5:C6,1.393
C6:C7,1.385
C7:N8,1.332
N8:C9,1.338
C9-N10,1.364
C9:N11,1.336
N11:C5,1.332

angle,value (degrees)
C1-C2-O3,122.5
C1-C2-N4,113.9
O3-C2-N4,123.6
C2-N4-C5,128.5
N4-C5-C6,124.5
N4-C5-N11,112.8
C6-C5-N11,122.7
C5-C6-C7,115.0
C6-C7-N8,124.3
C7-N8-C9,114.9
N8-C9-N10,116.7
N8-C9-N11,126.7
N10-C9-N11,116.6
C9-N11-C5,116.3

### CP(C)/C=C\OCC(N)=O

bond,length (Å)
C1-P2,1.836
P2-C3,1.834
P2-C4,1.812
C4=C5,1.334
C5-O6,1.365
O6-C7,1.418
C7-C8,1.522
C8-N9,1.347
C8=O10,1.217

angle,value (degrees)
C1-P2-C3,100.0
C1-P2-C4,101.1
C3-P2-C4,99.3
P2-C4-C5,121.1
C4-C5-O6,120.3
C5-O6-C7,114.7
O6-C7-C8,113.8
C7-C8-N9,115.7
C7-C8-O10,119.6
N9-C8-O10,124.7

### CC(C)(C)[C@H]1N[C@@H]1c1ccc(C#N)cc1

bond,length (Å)
C1-C2,1.525
C2-C3,1.527
C2-C4,1.528
C2-C5,1.517
C5-N6,1.462
N6-C7,1.477
C7-C8,1.482
C8:C9,1.395
C9:C10,1.387
C10:C11,1.395
C11-C12,1.434
C12#N13,1.158
C11:C14,1.397
C14:C15,1.385
C7-C5,1.485
C15:C8,1.398

angle,value (degrees)
C1-C2-C3,109.9
C1-C2-C4,109.4
C1-C2-C5,111.9
C3-C2-C4,110.0
C3-C2-C5,108.2
C4-C2-C5,107.4
C2-C5-N6,117.9
C2-C5-C7,124.4
N6-C5-C7,60.1
C5-N6-C7,60.7
N6-C7-C8,120.5
N6-C7-C5,59.2
C8-C7-C5,121.1
C7-C8-C9,119.2

### C1CCc2nc(S[C@H]3CNC[C@@H]4CCN[C@@H]43)nnc2C1

bond,length (Å)
C1-C2,1.524
C2-C3,1.524
C3-C4,1.501
C4:N5,1.320
N5:C6,1.343
C6-S7,1.752
S7-C8,1.819
C8-C9,1.533
C9-N10,1.453
N10-C11,1.457
C11-C12,1.531
C12-C13,1.529
C13-C14,1.552
C14-N15,1.476
N15-C16,1.466
C6:N17,1.330
N17:N18,1.334
N18:C19,1.325
C19-C20,1.503
C20-C1,1.524
C19:C4,1.410
C16-C8,1.527
C16-C12,1.537

angle,value (degrees)
C2-C1-C20,110.1
C1-C2-C3,110.4
C2-C3-C4,112.6
C3-C4-N5,118.1
C3-C4-C19,121.8
N5-C4-C19,120.1
C4-N5-C6,115.5
N5-C6-S7,113.8
N5-C6-N17,126.4
S7-C6-N17,119.7
C6-S7-C8,101.7
S7-C8-C9,110.6
S7-C8-C16,106.7
C9-C8-C16,111.7

### O=C(N[C@H]1CCNC1)c1nc[nH]c1OC(F)(F)F

bond,length (Å)
O1=C2,1.226
C2-N3,1.346
N3-C4,1.455
C4-C5,1.544
C5-C6,1.535
C6-N7,1.463
N7-C8,1.459
C2-C9,1.480
C9:N10,1.380
N10:C11,1.309
C11:N12,1.360
N12:C13,1.368
C13-O14,1.362
O14-C15,1.362
C15-F16,1.319
C15-F17,1.340
C15-F18,1.313
C8-C4,1.554
C13:C9,1.366

angle,value (degrees)
O1-C2-N3,124.7
O1-C2-C9,121.8
N3-C2-C9,113.5
C2-N3-C4,123.5
N3-C4-C5,113.5
N3-C4-C8,114.0
C5-C4-C8,103.7
C4-C5-C6,103.8
C5-C6-N7,105.9
C6-N7-C8,103.3
N7-C8-C4,107.8
C2-C9-N10,122.8
C2-C9-C13,128.1
N10-C9-C13,109.1